Enthalpies of isomers, calculated (gas phase, 298.15 K, ±1.1 kJ/mol):

C9H16ClNO:

isomer                                   ΔH relative to the lowest isomer listed (kJ/mol)
ON[C@@H]1CCC[C@@H]2CC[C@@H](Cl)[C@H]21   0
ON[C@@H]1CCC[C@@H]2CC[C@@H](Cl)[C@@H]21  2
ON[C@@H]1CCC[C@H]2CC[C@@H](Cl)[C@@H]21   9
ON[C@@H]1CCC[C@@H]2CC[C@H](Cl)[C@@H]21   12

C16H28N2O:

isomer                                                     ΔH relative to the lowest isomer listed (kJ/mol)
C1NC[C@@H]2C[C@@H](CC[C@@H]3C[C@H]4CCOC[C@H]43)C[C@@H]2N1  0
C1NC[C@@H]2C[C@H](CC[C@@H]3C[C@@H]4CCOC[C@H]34)C[C@H]2N1   9
C1NC[C@@H]2C[C@@H](CC[C@H]3C[C@H]4CCOC[C@H]43)C[C@@H]2N1   12
C1NC[C@@H]2C[C@@H](CC[C@@H]3C[C@H]4CCOC[C@@H]43)C[C@H]2N1  48